Conformers, computed (gas phase, atoms numbered as in the SMILES, hydrogens last, ±0.4 kJ/mol)

CSC[C@@H]1C[C@H](/C=N/c2ccc(P(C)C)cc2C(F)F)[C@H]2CC[C@@H]12:

| conformer | shape | relative energy (kJ/mol) |
| --- | --- | --- |
| 1 | C1-S2-C3-C4 67°; S2-C3-C4-C5 -176°; C5-C6-C7-N8 -131°; C7-N8-C9-C10 45°; C11-C12-P13-C14 78° | 0.0 |
| 2 | C1-S2-C3-C4 -177°; S2-C3-C4-C5 -64°; C5-C6-C7-N8 123°; C7-N8-C9-C10 53°; C11-C12-P13-C14 131° | 3.2 |
| 3 | C1-S2-C3-C4 -82°; S2-C3-C4-C5 -173°; C5-C6-C7-N8 123°; C7-N8-C9-C10 51°; C11-C12-P13-C14 -178° | 4.6 |
| 4 | C1-S2-C3-C4 67°; S2-C3-C4-C5 -180°; C5-C6-C7-N8 -118°; C7-N8-C9-C10 51°; C11-C12-P13-C14 99° | 6.2 |
| 5 | C1-S2-C3-C4 89°; S2-C3-C4-C5 -65°; C5-C6-C7-N8 -101°; C7-N8-C9-C10 54°; C11-C12-P13-C14 -179° | 7.4 |

CSC[C@@H]1C[C@H](/C=N\c2ccc(P(C)C)cc2C(F)F)[C@H]2CC[C@@H]12:

| conformer | shape | relative energy (kJ/mol) |
| --- | --- | --- |
| 1 | C1-S2-C3-C4 -81°; S2-C3-C4-C5 -173°; C5-C6-C7-N8 122°; C7-N8-C9-C10 -85°; C11-C12-P13-C14 -74° | 0.0 |
| 2 | C1-S2-C3-C4 -94°; S2-C3-C4-C5 55°; C5-C6-C7-N8 136°; C7-N8-C9-C10 79°; C11-C12-P13-C14 127° | 0.6 |
| 3 | C1-S2-C3-C4 -64°; S2-C3-C4-C5 -57°; C5-C6-C7-N8 90°; C7-N8-C9-C10 -88°; C11-C12-P13-C14 171° | 1.4 |
| 4 | C1-S2-C3-C4 -73°; S2-C3-C4-C5 -66°; C5-C6-C7-N8 -173°; C7-N8-C9-C10 -66°; C11-C12-P13-C14 78° | 2.1 |
| 5 | C1-S2-C3-C4 73°; S2-C3-C4-C5 -173°; C5-C6-C7-N8 136°; C7-N8-C9-C10 81°; C11-C12-P13-C14 78° | 2.6 |

C=CCOC(=O)/C=C(/c1cocn1)N(C)C:

| conformer | shape | relative energy (kJ/mol) |
| --- | --- | --- |
| 1 | C1-C2-C3-O4 118°; C2-C3-O4-C5 80°; C3-O4-C5-O6 -2°; O4-C5-C7-C8 172°; C7-C8-C9-C10 -39° | 0.0 |
| 2 | C1-C2-C3-O4 119°; C2-C3-O4-C5 80°; C3-O4-C5-O6 2°; O4-C5-C7-C8 -173°; C7-C8-C9-C10 39° | 0.1 |
| 3 | C1-C2-C3-O4 1°; C2-C3-O4-C5 90°; C3-O4-C5-O6 2°; O4-C5-C7-C8 166°; C7-C8-C9-C10 152° | 6.6 |
| 4 | C1-C2-C3-O4 0°; C2-C3-O4-C5 -180°; C3-O4-C5-O6 -2°; O4-C5-C7-C8 167°; C7-C8-C9-C10 151° | 6.7 |

C=CCOC(=O)/C=C(\c1cocn1)N(C)C:

| conformer | shape | relative energy (kJ/mol) |
| --- | --- | --- |
| 1 | C1-C2-C3-O4 0°; C2-C3-O4-C5 -90°; C3-O4-C5-O6 -3°; O4-C5-C7-C8 177°; C7-C8-C9-C10 47° | 0.0 |
| 2 | C1-C2-C3-O4 124°; C2-C3-O4-C5 177°; C3-O4-C5-O6 0°; O4-C5-C7-C8 174°; C7-C8-C9-C10 45° | 0.3 |
| 3 | C1-C2-C3-O4 0°; C2-C3-O4-C5 177°; C3-O4-C5-O6 10°; O4-C5-C7-C8 31°; C7-C8-C9-C10 -129° | 3.1 |
| 4 | C1-C2-C3-O4 0°; C2-C3-O4-C5 -178°; C3-O4-C5-O6 0°; O4-C5-C7-C8 180°; C7-C8-C9-C10 67° | 3.2 |
| 5 | C1-C2-C3-O4 117°; C2-C3-O4-C5 82°; C3-O4-C5-O6 -7°; O4-C5-C7-C8 -26°; C7-C8-C9-C10 125° | 7.9 |

NN[C@@H]1CCSC1:

| conformer | shape | relative energy (kJ/mol) |
| --- | --- | --- |
| 1 | H8-N1-N2-C3 -149°; N1-N2-C3-C4 -56° | 0.0 |
| 2 | H8-N1-N2-C3 -89°; N1-N2-C3-C4 -172° | 0.4 |
| 3 | H8-N1-N2-C3 -86°; N1-N2-C3-C4 -171° | 1.2 |
| 4 | H8-N1-N2-C3 32°; N1-N2-C3-C4 -60° | 1.5 |
| 5 | H8-N1-N2-C3 87°; N1-N2-C3-C4 -174° | 3.4 |

CS[C@@H](COC(C)=O)N=O:

| conformer | shape | relative energy (kJ/mol) |
| --- | --- | --- |
| 1 | C1-S2-C3-C4 170°; S2-C3-C4-O5 -180°; C3-C4-O5-C6 -176°; C4-O5-C6-C7 180°; S2-C3-N9-O10 101° | 0.0 |
| 2 | C1-S2-C3-C4 -58°; S2-C3-C4-O5 -67°; C3-C4-O5-C6 106°; C4-O5-C6-C7 -173°; S2-C3-N9-O10 -103° | 1.3 |
| 3 | C1-S2-C3-C4 173°; S2-C3-C4-O5 -46°; C3-C4-O5-C6 -69°; C4-O5-C6-C7 178°; S2-C3-N9-O10 100° | 2.5 |
| 4 | C1-S2-C3-C4 -51°; S2-C3-C4-O5 -179°; C3-C4-O5-C6 80°; C4-O5-C6-C7 -180°; S2-C3-N9-O10 116° | 5.4 |